## Reaction enthalpies from bond strengths (computed, gas phase, 298.15 K, bond dissociation enthalpies in kcal/mol, from a machine-learned potential, ±0.5 kcal/mol)

Fc1cc(Cl)no1 + S -> Fc1cc(S)no1 + Cl
Broken: C-Cl in Fc1cc(Cl)no1 97.4, S-H in S 90.9
Formed: C-S in Fc1cc(S)no1 91.7, Cl-H in Cl 103.0
ΔH = 188.3 - 194.7 = -6.4 kcal/mol